Bonds broken and formed (computed, gas phase, 298.15 K, bond dissociation enthalpies in kcal/mol, ±0.5 kcal/mol):

C=Cc1cc(NC(C)=O)[nH]n1 + C → C=C(C)c1cc(NC(C)=O)[nH]n1 + [H][H]
Broken: C-H in C=Cc1cc(NC(C)=O)[nH]n1 107.6, C-H in C 104.7
Formed: C-C in C=C(C)c1cc(NC(C)=O)[nH]n1 99.0, H-H in [H][H] 104.1
ΔH = 212.3 - 203.1 = 9.2 kcal/mol

NC1CN1C=O + Br → NBr + O=CN1CC1
Broken: N-C in NC1CN1C=O 96.3, Br-H in Br 87.2
Formed: N-Br in NBr 52.1, C-H in O=CN1CC1 105.5
ΔH = 183.5 - 157.6 = 25.9 kcal/mol